**Conformers, computed (gas phase, atoms numbered as in the SMILES, hydrogens last, ±0.4 kJ/mol)**

CO[C@H]1N[C@@H]1Oc1ccccc1

conformer,shape,ΔE (kJ/mol)
1,C1-O2-C3-N4 73°; N4-C5-O6-C7 84°; C5-O6-C7-C8 169°,0.00
2,C1-O2-C3-N4 74°; N4-C5-O6-C7 -157°; C5-O6-C7-C8 8°,1.69
3,C1-O2-C3-N4 85°; N4-C5-O6-C7 -153°; C5-O6-C7-C8 -175°,6.69
4,C1-O2-C3-N4 -157°; N4-C5-O6-C7 81°; C5-O6-C7-C8 172°,6.94

FC(F)(F)[C@]12CC[C@H]1[C@H]1NCCNC[C@H]1CN2

conformer,shape,ΔE (kJ/mol)
1,F1-C2-C5-C6 -75°,0.00
2,F1-C2-C5-C6 45°,9.02
3,F1-C2-C5-C6 46°; C2 on C5 axial; C6 on C5 axial; C7 on C8 axial; N10 on C9 equatorial; C14 on C15 axial,14.66
4,F1-C2-C5-C6 -72°,15.77
5,F1-C2-C5-C6 -76°,23.38

FC(F)(F)[C@]12CC[C@H]1[C@@H]1NCCNC[C@H]1CN2

conformer,shape,ΔE (kJ/mol)
1,F1-C2-C5-C6 174°,0.00
2,F1-C2-C5-C6 170°,4.26
3,F1-C2-C5-C6 -75°,7.75
4,F1-C2-C5-C6 50°,16.23
5,F1-C2-C5-C6 -76°,20.70

C[C@]1([Si](C)(C)C)SCC[C@H](S(=O)(=O)N[C@H]2CCNCOC2)S1

conformer,shape,ΔE (kJ/mol)
1,C1-C2-Si3-C4 165°; C9-C10-S11-O12 53°; C10-S11-N14-C15 -100°; S11-N14-C15-C16 136°; C1 on C2 equatorial; Si3 on C2 axial; S11 on C10 equatorial,0.00
2,C1-C2-Si3-C4 66°; C9-C10-S11-O12 173°; C10-S11-N14-C15 -112°; S11-N14-C15-C16 159°; C1 on C2 axial; Si3 on C2 equatorial; S11 on C10 axial; hydrogen bond N14-H···N18 2.22 Å,4.06
3,C1-C2-Si3-C4 -60°; C9-C10-S11-O12 180°; C10-S11-N14-C15 95°; S11-N14-C15-C16 77°; C1 on C2 axial; Si3 on C2 equatorial; S11 on C10 axial; hydrogen bond N14-H···N18 2.24 Å,4.50
4,C1-C2-Si3-C4 173°; C9-C10-S11-O12 174°; C10-S11-N14-C15 115°; S11-N14-C15-C16 64°,5.52
5,C1-C2-Si3-C4 53°; C9-C10-S11-O12 172°; C10-S11-N14-C15 -106°; S11-N14-C15-C16 144°,9.06

C[C@]1([Si](C)(C)C)SCC[C@H](S(=O)(=O)N[C@@H]2CCNCOC2)S1

conformer,shape,ΔE (kJ/mol)
1,C1-C2-Si3-C4 -61°; C9-C10-S11-O12 64°; C10-S11-N14-C15 -72°; S11-N14-C15-C16 -111°; C1 on C2 axial; Si3 on C2 equatorial; S11 on C10 axial,0.00
2,C1-C2-Si3-C4 -47°; C9-C10-S11-O12 -177°; C10-S11-N14-C15 -104°; S11-N14-C15-C16 -79°; C1 on C2 equatorial; Si3 on C2 axial; S11 on C10 equatorial,17.74
3,C1-C2-Si3-C4 -41°; C9-C10-S11-O12 53°; C10-S11-N14-C15 -99°; S11-N14-C15-C16 179°; C1 on C2 equatorial; Si3 on C2 axial; S11 on C10 equatorial,18.41
4,C1-C2-Si3-C4 -65°; C9-C10-S11-O12 -66°; C10-S11-N14-C15 -73°; S11-N14-C15-C16 -129°,19.48
5,C1-C2-Si3-C4 -175°; C9-C10-S11-O12 60°; C10-S11-N14-C15 -65°; S11-N14-C15-C16 107°; C1 on C2 equatorial; Si3 on C2 axial; S11 on C10 equatorial,23.81

CC(C)[C@H]1CCNO1

conformer,shape,ΔE (kJ/mol)
1,C1-C2-C4-C5 -175°,0.00
2,C1-C2-C4-C5 -65°,2.28
3,C1-C2-C4-C5 -172°,3.56
4,C1-C2-C4-C5 68°,6.27